Calculated geometry (isolated molecules, Å, at the energy minimum):

18
C5H7F4NO
C -1.759 -0.871 1.404
F 1.653 1.957 0.618
H 2.030 0.222 -1.295
C 1.089 0.764 -1.342
H -2.467 -1.433 2.008
C 0.412 -1.101 0.075
F 0.127 2.797 -0.646
H -0.328 -2.450 1.507
C -0.756 -1.794 0.751
N 0.080 -0.026 -0.697
C 1.271 2.096 -0.651
F -2.501 -0.201 0.425
O 1.555 -1.495 0.200
H -0.881 0.269 -0.731
H -1.277 -0.111 2.016
H -1.271 -2.418 0.020
F 2.190 2.831 -1.281
H 0.833 0.966 -2.380

Structure: O=C(CCF)NCC(F)(F)F

22
C6H12FNO2
H 1.535 1.851 -1.936
O -0.045 1.799 -0.032
C -1.027 -1.028 1.830
H -2.167 -1.290 0.018
H 0.843 0.038 1.980
H -1.989 0.386 0.526
C 0.252 0.785 -0.656
H -0.598 1.681 1.815
H -0.524 -1.996 1.755
C 1.384 0.807 -1.667
H 1.959 0.184 -3.644
O -0.695 1.237 2.669
H 0.125 -0.400 3.525
C -0.104 -0.037 2.524
H -1.920 -1.167 2.443
N -0.376 -0.395 -0.489
H 2.295 0.463 -1.174
H 0.200 0.209 -3.380
H -0.031 -1.189 -1.001
C 1.166 -0.000 -2.924
C -1.474 -0.569 0.448
F 1.193 -1.368 -2.631

Structure: O=C(CCF)NCCCO

25
C10H11F2NO
H -0.139 2.392 0.461
C 1.467 0.301 1.129
H -0.208 -1.834 3.886
C -0.634 0.502 -3.072
H -1.540 -0.152 2.618
C -0.490 -0.289 2.394
C 0.109 0.481 1.401
H -1.770 0.296 -0.820
F -2.116 -1.177 -2.245
H -0.138 -1.495 -2.389
H -1.043 -1.437 -3.920
H -1.625 1.705 1.123
H 0.182 0.644 -3.778
C -0.699 1.470 0.601
H 1.934 0.898 0.358
H 3.264 -0.787 1.639
C 1.581 -1.386 2.810
O 0.801 1.856 -1.714
F 2.298 -2.294 3.493
C 0.242 -1.232 3.110
N -1.038 0.979 -0.724
C -0.210 1.175 -1.780
C 2.212 -0.636 1.833
H -1.519 0.998 -3.472
C -0.920 -0.977 -2.942

Structure: O=C(CCF)NCc1ccc(F)cc1

19
C5H8F3NO2
H -0.308 -1.523 0.781
H -0.372 -0.285 2.935
H -0.994 -0.207 -3.603
C -0.716 0.374 -2.726
H -1.312 1.994 -1.913
F 1.755 -1.749 2.497
F 2.069 0.086 3.590
H -0.184 -1.399 -1.611
O -0.179 1.449 -0.233
C -0.800 -0.505 -1.489
C 0.260 0.024 2.105
H 0.313 0.719 -2.860
F 2.539 -0.018 1.486
H -1.832 -0.830 -1.343
C -0.357 0.242 -0.251
O -1.609 1.463 -2.659
N -0.192 -0.529 0.860
H 0.245 1.107 2.018
C 1.673 -0.411 2.417

Structure: O=C(CCO)NCC(F)(F)F

23
C7H13NO2
O -0.614 1.710 -0.226
H -3.276 2.138 0.538
H -3.620 1.544 2.165
C -2.132 0.411 1.112
C 1.867 -0.519 -0.644
H 2.953 -1.512 -2.299
C 2.417 -1.832 -0.167
H -1.257 2.799 1.370
H 2.929 -1.858 0.783
C 0.565 -0.505 -1.396
H 2.024 0.340 -0.006
C -1.050 0.604 0.069
H 0.508 -1.374 -2.053
H -0.892 -1.406 -0.137
H 0.488 0.391 -2.007
N -0.593 -0.527 -0.519
H -2.856 -0.328 0.762
C -2.825 1.723 1.444
H -1.664 0.015 2.016
O -1.940 2.650 2.035
C 3.077 -1.103 -1.307
H 4.032 -0.636 -1.126
H 1.858 -2.726 -0.406

Structure: O=C(CCO)NCC1CC1